# Enthalpies of isomers, calculated (isolated molecules, 298.15 K, machine-learned potential, ±0.3 kcal/mol)

## C14H21N3O4S3

| isomer | relative enthalpy (kcal/mol) |
| --- | --- |
| C[C@]12CCC[C@]([C@@H](O)n3ccnc3C=O)(S(N)(=O)=O)[C@@]1(S)CCS2 | 0.0 |
| C[C@]12CCC[C@]([C@H](O)n3ccnc3C=O)(S(N)(=O)=O)[C@@]1(S)CCS2 | 3.5 |
| C[C@]12CCC[C@@]([C@H](O)n3ccnc3C=O)(S(N)(=O)=O)[C@]1(S)CCS2 | 9.2 |
| C[C@]12CCC[C@]([C@@H](O)n3ccnc3C=O)(S(N)(=O)=O)[C@]1(S)CCS2 | 10.6 |

## C8H14ClFO2

| isomer | relative enthalpy (kcal/mol) |
| --- | --- |
| OCC[C@H]1CCCOC[C@@]1(F)Cl | 0.0 |
| OCC[C@H]1CCCOC[C@]1(F)Cl | 1.8 |